Reaction thermochemistry, calculated (isolated molecules, 298.15 K, from a machine-learned potential, ±0.6 kcal/mol)

reaction                                                                     type                                        reaction enthalpy (kcal/mol)
CCC1COC1C(C)=O + hydroxylamine, NO -> CCC1COC1C(C)=NO + water, O             oxime formation                             -10.9
CCC1COC1C(C)=O + water, O -> CCC1COC1C(C)(O)O                                hydration of the carbonyl group             -8.3
CCC1COC1C(C)=O + methanol, CO -> CCC1COC1C(C)(O)OC                           addition of methanol to the carbonyl group  -11.8
CCC1COC1C(C)=O + methylamine, CN -> CCC1COC1C(C)=NC + water, O               imine formation with methylamine            -1.0
CCC1COC1C(C)=O + methane, C -> acetaldehyde, CC=O + CCC1COC1C                exchange of groups with methane             7.5
CCC1COC1C(C)=O + chlorine, ClCl -> CCC1COC1C(=O)CCl + hydrogen chloride, Cl  chlorination of a saturated carbon          -24.5
CCC1COC1C(C)=O + methane, C -> ethane, CC + CC(=O)C1OCC1C                    exchange of groups with methane             3.2
CCC1COC1C(C)=O + chlorine, ClCl -> CC(=O)C1OCC1CCCl + hydrogen chloride, Cl  chlorination of a saturated carbon          -28.8